Computed reaction energies (isolated molecules, 298.15 K, machine-learned potential, ±3 kJ/mol)

reaction,type,ΔH (kJ/mol)
CC#CCC(=O)N(C)CCCO -> C=CCN(C)C(=O)CC#CC + water (O),loss of water,54
CC#CCC(=O)N(C)CCCO + methane (C) -> CC#CCC + CN(C=O)CCCO,exchange of groups with methane,23
CC#CCC(=O)N(C)CCCO + chlorine (ClCl) -> CN(CCCO)C(=O)CC#CCCl + hydrogen chloride (Cl),chlorination of a saturated carbon,-98
CC#CCC(=O)N(C)CCCO + water (O) -> CC#CCC(=O)O + CNCCCO,hydrolysis of the C(=O)-N bond,38
CC#CCC(=O)N(C)CCCO -> CC#CCC(=O)N(C)CCC=O + hydrogen ([H][H]),loss of hydrogen from the alcohol,85
CC#CCC(=O)N(C)CCCO + chlorine (ClCl) -> CC#CCC(=O)N(CCl)CCCO + hydrogen chloride (Cl),chlorination of a saturated carbon,-119
CC#CCC(=O)N(C)CCCO + hydrogen ([H][H]) -> CC=CCC(=O)N(C)CCCO,hydrogenation of the C#C bond to C=C,-153
CC#CCC(=O)N(C)CCCO + methane (C) -> C#CCC(=O)N(C)CCCO + ethane (CC),exchange of groups with methane,45